Effects of one substituent (computed, gas phase, 298.15 K, from a machine-learned potential, ±2 kJ/mol)

Bond dissociation enthalpy:

substituent,molecule,product,bond dissociation enthalpy (kJ/mol)
propynyl,CC#CCC(Cl)c1ccc(C#N)cc1,CC#C[CH]C(Cl)c1ccc(C#N)cc1 + [H],373.8
4-chlorophenyl,N#Cc1ccc(C(Cl)Cc2ccc(Cl)cc2)cc1,N#Cc1ccc(C(Cl)[CH]c2ccc(Cl)cc2)cc1 + [H],373.9
mercapto,N#Cc1ccc(C(Cl)CS)cc1,N#Cc1ccc(C(Cl)[CH]S)cc1 + [H],393.0
bromo,N#Cc1ccc(C(Cl)CBr)cc1,N#Cc1ccc(C(Cl)[CH]Br)cc1 + [H],414.2
2-oxopropyl,CC(=O)CCC(Cl)c1ccc(C#N)cc1,CC(=O)C[CH]C(Cl)c1ccc(C#N)cc1 + [H],416.7
H,CC(Cl)c1ccc(C#N)cc1,[CH2]C(Cl)c1ccc(C#N)cc1 + [H],426.0

substituent,molecule,product,bond dissociation enthalpy (kJ/mol)
4-(trifluoromethyl)phenyl,CS(=O)c1ccc(-c2ccc(C(F)(F)F)cc2)o1,CS(=O)c1c[c]c(-c2ccc(C(F)(F)F)cc2)o1 + [H],500.4
4-methylphenyl,Cc1ccc(-c2ccc(S(C)=O)o2)cc1,Cc1ccc(-c2[c]cc(S(C)=O)o2)cc1 + [H],501.3
H,CS(=O)c1ccco1,CS(=O)c1c[c]co1 + [H],502.0
methoxycarbonyl,COC(=O)c1ccc(S(C)=O)o1,COC(=O)c1[c]cc(S(C)=O)o1 + [H],504.8
amino,CS(=O)c1ccc(N)o1,CS(=O)c1c[c]c(N)o1 + [H],506.0
difluoromethyl,CS(=O)c1ccc(C(F)F)o1,CS(=O)c1c[c]c(C(F)F)o1 + [H],506.4

Proton affinity:

substituent,molecule,product,proton affinity (kJ/mol)
chloro,CC(=O)c1cnc(Cl)cn1,CC(=O)c1c[nH+]c(Cl)cn1,848.1
hydroxy,CC(=O)c1cnc(O)cn1,CC(=O)c1c[nH+]c(O)cn1,855.7
carbamoyl,CC(=O)c1cnc(C(N)=O)cn1,CC(=O)c1c[nH+]c(C(N)=O)cn1,870.6
acetyl,CC(=O)c1cnc(C(C)=O)cn1,CC(=O)c1c[nH+]c(C(C)=O)cn1,878.6
methylthio,CSc1cnc(C(C)=O)cn1,CSc1cnc(C(C)=O)c[nH+]1,883.9
ethyl,CCc1cnc(C(C)=O)cn1,CCc1cnc(C(C)=O)c[nH+]1,895.1
hydroxymethyl,CC(=O)c1cnc(CO)cn1,CC(=O)c1c[nH+]c(CO)cn1,901.5
aminomethyl,CC(=O)c1cnc(CN)cn1,CC(=O)c1c[nH+]c(CN)cn1,926.7